Calculated bond strengths of CN(CCl)C(=O)CBr (gas phase, 298.15 K, from a machine-learned potential, ±1.9 kJ/mol)

bond: radicals formed | bond dissociation enthalpy (kJ/mol)
- C-N: [CH3] + O=C(CBr)[N]CCl | 391
- C-N: C[N]C(=O)CBr + [CH2]Cl | 376
- C-Cl: [CH2]N(C)C(=O)CBr + [Cl] | 328
- C-N: C[N]CCl + O=[C]CBr | 382
- C-C: CN([C]=O)CCl + [CH2]Br | 352
- C-Br: [CH2]C(=O)N(C)CCl + [Br] | 272
- C-H: [CH2]N(CCl)C(=O)CBr + [H] | 399
- C-H: CN([CH]Cl)C(=O)CBr + [H] | 402
- C-H: CN(CCl)C(=O)[CH]Br + [H] | 399